**Calculated isomers (isolated molecules, 298.15 K, ±0.8 kJ/mol)**

**C6H7NO2**

isomer: relative enthalpy (kJ/mol)
CC#C[C@@H]1NC(=O)[C@@H]1O: 0
CC#C[C@@H]1NC(=O)[C@H]1O: 2

**C10H15N5O4S**

CS[C@@H]1C[C@@](/N=C(/C(=O)O)c2nnno2)(NO)C[C@H]1C: 0
CS[C@@H]1C[C@@](/N=C(\C(=O)O)c2nnno2)(NO)C[C@H]1C: 6
CS[C@@H]1C[C@@](/N=C(/C(=O)O)c2nnno2)(NO)C[C@@H]1C: 9
CS[C@@H]1C[C@@](/N=C(\C(=O)O)c2nnno2)(NO)C[C@@H]1C: 23

**C8H12O2**

CC(=O)/C=C/OCC1CC1: 0
CC(=O)/C=C\OCC1CC1: 12